## Effects of one substituent, calculated (gas phase, 298.15 K, from a machine-learned potential, ±2 kJ/mol)

### Addition of acetylene to the azide with C#C

substituent,molecule,product,reaction enthalpy (kJ/mol)
dimethylphosphino,CP(C)CC(=O)N=[N+]=[N-],CP(C)CC(=O)n1ccnn1,-255
4-(trifluoromethyl)phenyl,[N-]=[N+]=NC(=O)Cc1ccc(C(F)(F)F)cc1,O=C(Cc1ccc(C(F)(F)F)cc1)n1ccnn1,-254
silyl,[N-]=[N+]=NC(=O)C[SiH3],O=C(C[SiH3])n1ccnn1,-254
2-thienyl,[N-]=[N+]=NC(=O)Cc1cccs1,O=C(Cc1cccs1)n1ccnn1,-254
methyl,CCC(=O)N=[N+]=[N-],CCC(=O)n1ccnn1,-252
methoxymethyl,COCCC(=O)N=[N+]=[N-],COCCC(=O)n1ccnn1,-252
cyclobutyl,[N-]=[N+]=NC(=O)CC1CCC1,O=C(CC1CCC1)n1ccnn1,-252
trifluoromethyl,[N-]=[N+]=NC(=O)CC(F)(F)F,O=C(CC(F)(F)F)n1ccnn1,-250

### Bond dissociation enthalpy

substituent,molecule,product,bond dissociation enthalpy (kJ/mol)
vinyl,C=CC[SiH2]C(=O)OC,C=C[CH][SiH2]C(=O)OC + [H],362
acetamido,COC(=O)[SiH2]CNC(C)=O,COC(=O)[SiH2][CH]NC(C)=O + [H],363
propynyl,CC#CC[SiH2]C(=O)OC,CC#C[CH][SiH2]C(=O)OC + [H],367
methyl,CC[SiH2]C(=O)OC,C[CH][SiH2]C(=O)OC + [H],408
carbamoyl,COC(=O)[SiH2]CC(N)=O,COC(=O)[SiH2][CH]C(N)=O + [H],412
H,COC(=O)[SiH2]C,[CH2][SiH2]C(=O)OC + [H],425